Heats of reaction, computed (gas phase, 298.15 K, ±0.4 to 0.8 kcal/mol)

reaction: type, reaction enthalpy (kcal/mol), ΔG (kcal/mol)
C#CCPC + C (methane) → C#C (acetylene) + CCPC: exchange of groups with methane, 8.4, 8.1
C#CCPC + ClCl (chlorine) → C#CCPCCl + Cl (hydrogen chloride): chlorination of a saturated carbon, -26.1, -25.5
C#CCPC + [H][H] (hydrogen) → C=CCPC: hydrogenation of the C#C bond to C=C, -40.3, -31.5
C#CCPC + ClCl (chlorine) → C#CC(Cl)PC + Cl (hydrogen chloride): chlorination of a saturated carbon, -24.7, -24.3
C#CCPC(C)C + [H][H] (hydrogen) → C=CCPC(C)C: hydrogenation of the C#C bond to C=C, -40.3, -31.4
C#CCPC(C)C + ClCl (chlorine) → C#CCPC(C)(C)Cl + Cl (hydrogen chloride): chlorination of a saturated carbon, -30.7, -29.6
C#CCPC(C)C + C (methane) → C#CCPCC + CC (ethane): exchange of groups with methane, 3.7, 2.7
C#CCPC(C)C + ClCl (chlorine) → C#CCPC(C)CCl + Cl (hydrogen chloride): chlorination of a saturated carbon, -28.3, -27.7
C#CCPC=C + [H][H] (hydrogen) → C=CCPC=C: hydrogenation of the C#C bond to C=C, -39.7, -31.1
C#CCPC=C + Cl (hydrogen chloride) → C#CCPC(C)Cl: addition of hydrogen chloride to the C=C bond, -16.4, -5.4
C#CCPC=C + C (methane) → C#C (acetylene) + C=CPCC: exchange of groups with methane, 7.8, 7.6
C#CCPC=C + O (water) → C#CCPC(C)O: addition of water to the C=C bond, -10.0, 1.2
C#CCPCCO + ClCl (chlorine) → C#CCPC(Cl)CO + Cl (hydrogen chloride): chlorination of a saturated carbon, -29.1, -28.8
C#CCPCCO + C (methane) → C#CC (propyne) + CPCCO: exchange of groups with methane, 2.9, 1.1
C#CCPCCO → C#CCPC=C + O (water): loss of water, 10.0, -1.8
C#CCPCCO + ClCl (chlorine) → C#CC(Cl)PCCO + Cl (hydrogen chloride): chlorination of a saturated carbon, -23.3, -23.0
C#CCPCCc1ccccc1 + ClCl (chlorine) → C#CCPCCc1ccc(Cl)cc1 + Cl (hydrogen chloride): chlorination of the aromatic ring, -28.4, -28.3
C#CCPCCc1ccccc1 + [H][H] (hydrogen) → C=CCPCCc1ccccc1: hydrogenation of the C#C bond to C=C, -38.7, -30.7
C#CCPCCc1ccccc1 + ClCl (chlorine) → C#CCPCCc1cccc(Cl)c1 + Cl (hydrogen chloride): chlorination of the aromatic ring, -28.6, -28.3
C#CCPCCc1ccccc1 + O[N+](=O)[O-] (nitric acid) → C#CCPCCc1ccc([N+](=O)[O-])cc1 + O (water): nitration of the aromatic ring with nitric acid, -29.5, -28.3
C#CCPCCl + ClCl (chlorine) → C#CC(Cl)PCCl + Cl (hydrogen chloride): chlorination of a saturated carbon, -24.4, -23.9
C#CCPCCl + O (water) → C#CCPCO + Cl (hydrogen chloride): exchange of chlorine for hydroxyl, 6.6, 7.3
C#CCPCCl + C (methane) → C#C (acetylene) + CCPCCl: exchange of groups with methane, 7.3, 7.2
C#CCPCCl + [H][H] (hydrogen) → C=CCPCCl: hydrogenation of the C#C bond to C=C, -41.0, -32.2
C#CCPCOC(F)(F)F + [H][H] (hydrogen) → C=CCPCOC(F)(F)F: hydrogenation of the C#C bond to C=C, -40.3, -31.4
C#CCPCOC(F)(F)F + ClCl (chlorine) → C#CC(Cl)PCOC(F)(F)F + Cl (hydrogen chloride): chlorination of a saturated carbon, -24.1, -23.6
C#CCPCOC(F)(F)F + C (methane) → C#C (acetylene) + CCPCOC(F)(F)F: exchange of groups with methane, 7.3, 7.1
C#CCPCOC(F)(F)F + C (methane) → C#CC (propyne) + CPCOC(F)(F)F: exchange of groups with methane, 1.2, -0.5
C#CCPCSC + OO (hydrogen peroxide) → C#CCPCS(C)=O + O (water): oxidation of the sulfur atom with hydrogen peroxide, -53.0, -51.1
C#CCPCSC + ClCl (chlorine) → C#CC(Cl)PCSC + Cl (hydrogen chloride): chlorination of a saturated carbon, -23.6, -23.3
C#CCPCSC + ClCl (chlorine) → C#CCPCSCCl + Cl (hydrogen chloride): chlorination of a saturated carbon, -26.7, -26.0
C#CCPCSC + C (methane) → C#C (acetylene) + CCPCSC: exchange of groups with methane, 8.5, 8.1
C#CPCC1CC1 + ClCl (chlorine) → C#CPC(Cl)C1CC1 + Cl (hydrogen chloride): chlorination of a saturated carbon, -28.5, -27.9
C#CPCC1CC1 + C (methane) → C#CPC + CC1CC1 (methylcyclopropane): exchange of groups with methane, 2.9, 0.8
C#CPCC1CC1 + [H][H] (hydrogen) → C#CPCC(C)C: opening of the three-membered ring with hydrogen, -37.4, -29.2
C#CPCC1CC1 + ClCl (chlorine) → C#CPCC1CC1Cl + Cl (hydrogen chloride): chlorination of a saturated carbon, -28.2, -27.8
C=C(C)CP + ClCl (chlorine) → C=C(C)C(P)Cl + Cl (hydrogen chloride): chlorination of a saturated carbon, -27.5, -26.8
C=C(C)CP + C (methane) → C=CCP + CC (ethane): exchange of groups with methane, 5.9, 5.3
C=C(C)CP + BrBr (bromine) → CC(Br)(CP)CBr: addition of bromine to the C=C bond, -29.0, -16.7
C=C(C)CP + Br (hydrogen bromide) → CC(C)(Br)CP: addition of hydrogen bromide to the C=C bond, -18.1, -6.8
C=C(C)CPO + C (methane) → C=CCPO + CC (ethane): exchange of groups with methane, 6.2, 5.2
C=C(C)CPO + [H][H] (hydrogen) → CC(C)CPO: hydrogenation of the C=C bond, -25.1, -17.2
C=C(C)CPO + C=CC=C (1,3-butadiene) → CC1(CPO)CC=CCC1: Diels-Alder reaction with 1,3-butadiene, -34.9, -20.3
C=C(C)CPO + BrBr (bromine) → CC(Br)(CBr)CPO: addition of bromine to the C=C bond, -26.1, -15.0
C=C(C)CPc1ccc(N)cc1 + Cl (hydrogen chloride) → CC(C)(Cl)CPc1ccc(N)cc1: addition of hydrogen chloride to the C=C bond, -16.3, -4.9
C=C(C)CPc1ccc(N)cc1 + ClCl (chlorine) → C=C(C)C(Cl)Pc1ccc(N)cc1 + Cl (hydrogen chloride): chlorination of a saturated carbon, -28.5, -28.0
C=C(C)CPc1ccc(N)cc1 + ClCl (chlorine) → C=C(C)CPc1ccc(N)cc1Cl + Cl (hydrogen chloride): chlorination of the aromatic ring, -30.3, -29.3
C=C(C)CPc1ccc(N)cc1 + Cl (hydrogen chloride) → CC(CCl)CPc1ccc(N)cc1: addition of hydrogen chloride to the C=C bond, -12.1, -0.9